# Calculated proton affinities (gas phase, 298.15 K, from a machine-learned potential, ±0.5 kcal/mol)

## CCOc1cccc([N+](=O)[O-])c1

ion formed: atom, proton affinity (kcal/mol)
- CC[OH+]c1cccc([N+](=O)[O-])c1: O, 181.2

## CCc1cccc(OCC#N)c1

- CCc1cccc(OCC#[NH+])c1: N, 186.6
- CCc1cccc([OH+]CC#N)c1: O, 177.9

## CCc1cccc(OCC(=O)O)c1

- CCc1cccc(OCC(O)=[OH+])c1: O, 196.4
- CCc1cccc([OH+]CC(=O)O)c1: O, 194.9
- CCc1cccc(OCC(=O)[OH2+])c1: O, 177.8

## CCc1cccc(OCC(=O)OC)c1

- CCc1cccc(OCC(=[OH+])OC)c1: O, 203.0
- CCc1cccc([OH+]CC(=O)OC)c1: O, 198.6
- CCc1cccc(OCC(=O)[OH+]C)c1: O, 184.2

## CCc1cccc(OCC(C)=O)c1

- CCc1cccc(OCC(C)=[OH+])c1: O, 201.5
- CCc1cccc([OH+]CC(C)=O)c1: O, 198.8

## CCc1cccc(OCC(C)C)c1

- CCc1cccc([OH+]CC(C)C)c1: O, 196.0

## CCc1cccc(OCC(N)=O)c1

- CCc1cccc(OCC(N)=[OH+])c1: O, 209.4

## CCc1cccc(OCC=O)c1

- CCc1cccc([OH+]CC=O)c1: O, 193.5
- CCc1cccc(OCC=[OH+])c1: O, 192.2

## CCc1cccc(OCCN)c1

- CCc1cccc(OCC[NH3+])c1: N, 221.6

## CCc1cccc(OCCO)c1

- CCc1cccc([OH+]CCO)c1: O, 198.8
- CCc1cccc(OCC[OH2+])c1: O, 193.3

## CCc1cccc(OCN)c1

- CCc1cccc(OC[NH3+])c1: N, 213.8

## CCc1cccc(OCO)c1

- CCc1cccc([OH+]CO)c1: O, 189.7